**Proton affinities (calculated, isolated molecules, 298.15 K, machine-learned potential, ±0.4 kcal/mol)**

Fc1coc(-c2ccccc2)n1

ion formed: atom | proton affinity (kcal/mol)
Fc1coc(-c2ccccc2)[nH+]1: N | 209.8

Fc1coc(Br)n1

Fc1coc(Br)[nH+]1: N | 197.8

Fc1coc(C2CC2)n1

Fc1coc(C2CC2)[nH+]1: N | 210.3

Fc1coc(Cl)n1

Fc1coc(Cl)[nH+]1: N | 196.0

Fc1coc(S)n1

Fc1coc(S)[nH+]1: N | 202.6
Fc1coc([SH2+])n1: S | 167.4

Fc1cocn1

Fc1coc[nH+]1: N | 198.3

Fc1nc(C2CC2)co1

Fc1[nH+]c(C2CC2)co1: N | 209.2